Computed electron affinities of radicals (isolated molecules, 298.15 K, ±0.6 kcal/mol):

radical                                  anion                                     electron affinity (kcal/mol)
CC1CCCC2=C1[N]C=N2                       CC1CCCc2nc[n-]c21                         54.8
[CH2]S(=O)(=O)C1(F)CC(C)CCN1C=Nc1ccccc1  [CH2-]S(=O)(=O)C1(F)CC(C)CCN1C=Nc1ccccc1  67.3